## Conformers, computed (isolated molecules, atoms numbered as in the SMILES, hydrogens last, ±0.4 kJ/mol)

### c1ccc(/N=N/[C@H]2OCC[C@H]3CC[C@@H]32)cc1

{"conformer": "1", "shape": "C3-C4-N5-N6 -179°; N5-N6-C7-O8 144°; N6 on C7 equatorial; C12 on C11 equatorial; C13 on C14 equatorial", "delta_e_kj_per_mol": 0.00}
{"conformer": "2", "shape": "C3-C4-N5-N6 -178°; N5-N6-C7-O8 148°; N6 on C7 equatorial; C12 on C11 equatorial; C13 on C14 equatorial", "delta_e_kj_per_mol": 0.01}
{"conformer": "3", "shape": "C3-C4-N5-N6 1°; N5-N6-C7-O8 136°", "delta_e_kj_per_mol": 4.98}
{"conformer": "4", "shape": "C3-C4-N5-N6 -178°; N5-N6-C7-O8 -13°", "delta_e_kj_per_mol": 9.57}

### CN(C)[C@H]1O[C@H]([C@](C)(/C=N\O)c2ccccc2)CC[C@H]1O

{"conformer": "1", "shape": "C1-N2-C4-O5 48°; O5-C6-C7-C8 61°; C6-C7-C9-N10 180°; C9-N10-O11-H34 179°; C6-C7-C12-C13 -71°; hydrogen bond O21-H···N2 2.03 Å", "delta_e_kj_per_mol": 0.00}
{"conformer": "2", "shape": "C1-N2-C4-O5 46°; O5-C6-C7-C8 -60°; C6-C7-C9-N10 -175°; C9-N10-O11-H34 177°; C6-C7-C12-C13 -107°; hydrogen bond O21-H···N2 2.01 Å", "delta_e_kj_per_mol": 0.49}
{"conformer": "3", "shape": "C1-N2-C4-O5 69°; O5-C6-C7-C8 58°; C6-C7-C9-N10 -178°; C9-N10-O11-H34 179°; C6-C7-C12-C13 -75°; N2 on C4 axial; C7 on C6 equatorial; O21 on C20 equatorial; hydrogen bond O21-H···N2 2.05 Å", "delta_e_kj_per_mol": 3.88}
{"conformer": "4", "shape": "C1-N2-C4-O5 -174°; O5-C6-C7-C8 170°; C6-C7-C9-N10 61°; C9-N10-O11-H34 -179°; C6-C7-C12-C13 69°; N2 on C4 axial; C7 on C6 equatorial; O21 on C20 equatorial", "delta_e_kj_per_mol": 10.86}
{"conformer": "5", "shape": "C1-N2-C4-O5 49°; O5-C6-C7-C8 58°; C6-C7-C9-N10 -179°; C9-N10-O11-H34 180°; C6-C7-C12-C13 -72°; hydrogen bond O21-H···N2 2.18 Å", "delta_e_kj_per_mol": 11.58}

### CN(C)[C@H]1O[C@H]([C@@](C)(/C=N/O)c2ccccc2)CC[C@H]1O

{"conformer": "1", "shape": "C1-N2-C4-O5 48°; O5-C6-C7-C8 -178°; C6-C7-C9-N10 -125°; C9-N10-O11-H34 180°; C6-C7-C12-C13 -122°; hydrogen bond O21-H···N2 2.03 Å", "delta_e_kj_per_mol": 0.00}
{"conformer": "2", "shape": "C1-N2-C4-O5 169°; O5-C6-C7-C8 -48°; C6-C7-C9-N10 18°; C9-N10-O11-H34 180°; C6-C7-C12-C13 -65°; hydrogen bond O21-H···N2 2.04 Å", "delta_e_kj_per_mol": 7.15}
{"conformer": "3", "shape": "C1-N2-C4-O5 47°; O5-C6-C7-C8 53°; C6-C7-C9-N10 -111°; C9-N10-O11-H34 180°; C6-C7-C12-C13 33°; hydrogen bond O21-H···N2 2.03 Å", "delta_e_kj_per_mol": 10.36}
{"conformer": "4", "shape": "C1-N2-C4-O5 64°; O5-C6-C7-C8 -179°; C6-C7-C9-N10 -125°; C9-N10-O11-H34 179°; C6-C7-C12-C13 -123°; N2 on C4 axial; C7 on C6 equatorial; O21 on C20 equatorial", "delta_e_kj_per_mol": 10.75}
{"conformer": "5", "shape": "C1-N2-C4-O5 -59°; O5-C6-C7-C8 -62°; C6-C7-C9-N10 -129°; C9-N10-O11-H34 -179°; C6-C7-C12-C13 121°; N2 on C4 axial; C7 on C6 equatorial; O21 on C20 equatorial; hydrogen bond O21-H···N2 2.04 Å", "delta_e_kj_per_mol": 12.59}